Computed electron affinities of radicals (isolated molecules, 298.15 K, machine-learned potential, ±2 kJ/mol)

{"radical": "CC(=O)CC[C](CN)C(N)=O", "anion": "CC(=O)CC[C-](CN)C(N)=O", "electron_affinity_kj_per_mol": 162}
{"radical": "[CH2]C(=O)CCC(CN)C(N)=O", "anion": "[CH2-]C(=O)CCC(CN)C(N)=O", "electron_affinity_kj_per_mol": 227}
{"radical": "CC(=O)[CH]CC(CN)C(N)=O", "anion": "CC(=O)[CH-]CC(CN)C(N)=O", "electron_affinity_kj_per_mol": 237}
{"radical": "N#C[C](CC(F)(F)F)c1ccc(Cl)cc1", "anion": "N#C[C-](CC(F)(F)F)c1ccc(Cl)cc1", "electron_affinity_kj_per_mol": 240}
{"radical": "CC(=O)CCC(CN)C([NH])=O", "anion": "CC(=O)CCC(CN)C([NH-])=O", "electron_affinity_kj_per_mol": 315}
{"radical": "[C]#CCOC(C)=S", "anion": "[C-]#CCOC(C)=S", "electron_affinity_kj_per_mol": 331}